## Calculated enthalpies of homolysis (gas phase, 298.15 K, from a machine-learned potential, ±2 kJ/mol)

### C#CC1CCC(=O)C(C(=O)O)C1

bond: radicals formed | enthalpy of homolysis (kJ/mol)
- C-H: [C]#CC1CCC(=O)C(C(=O)O)C1 + hydrogen atom ([H]) | 558
- C-C: [C]#C + O=C(O)C1C[CH]CCC1=O | 521
- O-H: C#CC1CCC(=O)C(C([O])=O)C1 + hydrogen atom ([H]) | 464
- C-O: C#CC1CCC(=O)C([C]=O)C1 + hydroxyl radical ([OH]) | 460
- C-H: C#CC1[CH]C(C(=O)O)C(=O)CC1 + hydrogen atom ([H]) | 422
- C-H: C#CC1[CH]CC(=O)C(C(=O)O)C1 + hydrogen atom ([H]) | 421
- C-H: C#CC1C[CH]C(=O)C(C(=O)O)C1 + hydrogen atom ([H]) | 380
- C-H: C#C[C]1CCC(=O)C(C(=O)O)C1 + hydrogen atom ([H]) | 371
- C-H: C#CC1CCC(=O)[C](C(=O)O)C1 + hydrogen atom ([H]) | 362
- C-C: C#CC1C[CH]C(=O)CC1 + O=[C]O | 347

### COc1ccc(CC(C#N)C2CC2)cc1

- C-C: COc1ccc(C[CH]C2CC2)cc1 + [C]#N | 496
- C-H: COc1[c]cc(CC(C#N)C2CC2)cc1 + hydrogen atom ([H]) | 471
- C-H: COc1c[c]c(CC(C#N)C2CC2)cc1 + hydrogen atom ([H]) | 470
- C-H: COc1ccc(CC(C#N)C2[CH]C2)cc1 + hydrogen atom ([H]) | 456
- C-H: COc1ccc(CC(C#N)[C]2CC2)cc1 + hydrogen atom ([H]) | 449
- C-C: COc1cc[c]cc1 + [CH2]C(C#N)C1CC1 | 443
- C-O: methoxy radical (C[O]) + N#CC(Cc1cc[c]cc1)C1CC1 | 427
- C-H: [CH2]Oc1ccc(CC(C#N)C2CC2)cc1 + hydrogen atom ([H]) | 409
- C-C: COc1ccc(C[CH]C#N)cc1 + [CH]1CC1 | 384
- C-H: COc1ccc([CH]C(C#N)C2CC2)cc1 + hydrogen atom ([H]) | 375
- C-H: COc1ccc(C[C](C#N)C2CC2)cc1 + hydrogen atom ([H]) | 368
- C-C: [CH2]c1ccc(OC)cc1 + N#C[CH]C1CC1 | 279
- C-O: methyl radical ([CH3]) + N#CC(Cc1ccc([O])cc1)C1CC1 | 271

### CC(=O)CC=C=CCCc1ccccc1

- C-H: CC(=O)CC=C=CCCc1cc[c]cc1 + hydrogen atom ([H]) | 472
- C-H: CC(=O)CC=C=CCCc1c[c]ccc1 + hydrogen atom ([H]) | 470
- C-H: CC(=O)CC=C=CCCc1[c]cccc1 + hydrogen atom ([H]) | 467
- C-C: [CH2]CC=C=CCC(C)=O + phenyl radical ([c]1ccccc1) | 443
- C-H: [CH2]C(=O)CC=C=CCCc1ccccc1 + hydrogen atom ([H]) | 404
- C-H: CC(=O)C[C]=C=CCCc1ccccc1 + hydrogen atom ([H]) | 375
- C-H: CC(=O)CC=C=CC[CH]c1ccccc1 + hydrogen atom ([H]) | 372
- C-H: CC(=O)CC=C=[C]CCc1ccccc1 + hydrogen atom ([H]) | 369
- C-H: CC(=O)CC=C=C[CH]Cc1ccccc1 + hydrogen atom ([H]) | 363
- C-C: methyl radical ([CH3]) + O=[C]CC=C=CCCc1ccccc1 | 356
- C-C: [CH]=C=CCC(C)=O + [CH2]Cc1ccccc1 | 346
- C-H: CC(=O)[CH]C=C=CCCc1ccccc1 + hydrogen atom ([H]) | 344
- C-C: [CH2]C(C)=O + [CH]=C=CCCc1ccccc1 | 319
- C-C: acetyl radical (C[C]=O) + [CH2]C=C=CCCc1ccccc1 | 306
- C-C: [CH2]C=C=CCC(C)=O + benzyl radical ([CH2]c1ccccc1) | 284

### NCC1Cc2[nH]ccc21

- C-H: NCC1Cc2[nH][c]cc21 + hydrogen atom ([H]) | 496
- C-H: NCC1Cc2[nH]c[c]c21 + hydrogen atom ([H]) | 493
- N-H: [NH]CC1Cc2[nH]ccc21 + hydrogen atom ([H]) | 418
- C-H: NC[C]1Cc2[nH]ccc21 + hydrogen atom ([H]) | 398
- C-H: NCC1[CH]c2[nH]ccc21 + hydrogen atom ([H]) | 379
- N-H: NCC1CC2=C1C=C[N]2 + hydrogen atom ([H]) | 379
- C-H: N[CH]C1Cc2[nH]ccc21 + hydrogen atom ([H]) | 378
- C-N: amino radical ([NH2]) + [CH2]C1Cc2[nH]ccc21 | 359
- C-C: [CH2]N + [CH]1Cc2[nH]ccc21 | 330

### NCC1CCC(Cc2ccccc2)C1

- C-H: NCC1CCC(Cc2cc[c]cc2)C1 + hydrogen atom ([H]) | 472
- C-H: NCC1CCC(Cc2[c]cccc2)C1 + hydrogen atom ([H]) | 470
- C-H: NCC1CCC(Cc2c[c]ccc2)C1 + hydrogen atom ([H]) | 470
- C-C: [CH2]C1CCC(CN)C1 + phenyl radical ([c]1ccccc1) | 431
- N-H: [NH]CC1CCC(Cc2ccccc2)C1 + hydrogen atom ([H]) | 415
- C-H: NCC1[CH]C(Cc2ccccc2)CC1 + hydrogen atom ([H]) | 405
- C-H: NCC1C[CH]C(Cc2ccccc2)C1 + hydrogen atom ([H]) | 404
- C-H: NCC1[CH]CC(Cc2ccccc2)C1 + hydrogen atom ([H]) | 403
- C-H: NC[C]1CCC(Cc2ccccc2)C1 + hydrogen atom ([H]) | 399
- C-H: NCC1CC[C](Cc2ccccc2)C1 + hydrogen atom ([H]) | 398
- C-H: N[CH]C1CCC(Cc2ccccc2)C1 + hydrogen atom ([H]) | 386
- C-H: NCC1CCC([CH]c2ccccc2)C1 + hydrogen atom ([H]) | 369
- C-N: amino radical ([NH2]) + [CH2]C1CCC(Cc2ccccc2)C1 | 358
- C-C: [CH2]N + [CH]1CCC(Cc2ccccc2)C1 | 330
- C-C: NCC1C[CH]CC1 + benzyl radical ([CH2]c1ccccc1) | 312

### OCc1coc(CO)n1

- C-H: OCc1[c]oc(CO)n1 + hydrogen atom ([H]) | 511
- C-C: OCc1co[c]n1 + [CH2]O | 453
- O-H: [O]Cc1nc(CO)co1 + hydrogen atom ([H]) | 450
- C-C: [CH2]O + OCc1n[c]co1 | 450
- O-H: [O]Cc1coc(CO)n1 + hydrogen atom ([H]) | 443
- C-H: O[CH]c1coc(CO)n1 + hydrogen atom ([H]) | 352
- C-O: hydroxyl radical ([OH]) + [CH2]c1coc(CO)n1 | 343
- C-H: O[CH]c1nc(CO)co1 + hydrogen atom ([H]) | 342
- C-O: [CH2]c1nc(CO)co1 + hydroxyl radical ([OH]) | 338

### C=CC(OCC=CC(=O)O)OC(F)(F)F

- C-F: C=CC(OCC=CC(=O)O)O[C](F)F + fluorine atom ([F]) | 536
- C-H: C=CC(OCC=[C]C(=O)O)OC(F)(F)F + hydrogen atom ([H]) | 476
- C-H: [CH]=CC(OCC=CC(=O)O)OC(F)(F)F + hydrogen atom ([H]) | 471
- C-H: C=CC(OC[C]=CC(=O)O)OC(F)(F)F + hydrogen atom ([H]) | 468
- C-H: C=[C]C(OCC=CC(=O)O)OC(F)(F)F + hydrogen atom ([H]) | 467
- C-O: C=CC(OCC=C[C]=O)OC(F)(F)F + hydroxyl radical ([OH]) | 462
- O-H: C=CC(OCC=CC([O])=O)OC(F)(F)F + hydrogen atom ([H]) | 459
- C-C: [CH]=CCOC(C=C)OC(F)(F)F + O=[C]O | 441
- C-O: C=CC([O])OCC=CC(=O)O + F[C](F)F | 430
- C-C: vinyl radical ([CH]=C) + O=C(O)C=CCO[CH]OC(F)(F)F | 426
- C-C: [CH2]OC(C=C)OC(F)(F)F + [CH]=CC(=O)O | 424
- C-H: C=C[C](OCC=CC(=O)O)OC(F)(F)F + hydrogen atom ([H]) | 365
- C-O: C=C[CH]OCC=CC(=O)O + [O]C(F)(F)F | 361
- C-H: C=CC(O[CH]C=CC(=O)O)OC(F)(F)F + hydrogen atom ([H]) | 333
- C-O: C=C[CH]OC(F)(F)F + [O]CC=CC(=O)O | 318
- C-O: C=CC([O])OC(F)(F)F + [CH2]C=CC(=O)O | 292